Computed geometry and vibrations of N[C@@H]1CC[C@@H](S)[C@@H]2SC[C@@H](NO)[C@@H]3NCC[C@@]132, C11H21N3OS2 (isolated molecules, Å, at the energy minimum)

Vibrational wavenumbers, cm⁻¹: 49, 59, 101, 113, 130, 182, 189, 200, 214, 223, 249, 260, 265, 283, 295, 316, 338, 346, 358, 382, 399, 435, 446, 511, 537, 565, 592, 657, 714, 768, 779, 798, 814, 841, 850, 865, 885, 910, 917, 932, 942, 954, 973, 986, 1013, 1028, 1035, 1065, 1072, 1085, 1100, 1120, 1122, 1129, 1154, 1157, 1169, 1191, 1223, 1232, 1234, 1249, 1259, 1260, 1265, 1279, 1302, 1311, 1322, 1328, 1346, 1355, 1367, 1374, 1385, 1389, 1393, 1411, 1426, 1473, 1488, 1497, 1501, 1502, 1515, 1525, 1655, 2709, 2996, 3009, 3014, 3026, 3027, 3041, 3046, 3053, 3055, 3062, 3071, 3088, 3090, 3111, 3122, 3463, 3471, 3534, 3559, 3841
Zero-point energy: 863 kJ/mol
Entropy at 298.15 K (vibrations below 60 cm^-1 counted as 60): 537.1 J/(mol K)
Rotational constants (GHz): 0.553, 0.332, 0.235

38
C11H21N3OS2
H 1.9534 -1.6000 0.9777
C 0.9531 -1.9882 0.7532
O 1.9511 -4.0432 1.2365
C -0.0300 0.2463 -0.2264
H -0.8931 -2.2331 1.8557
H -1.8738 0.0424 -1.2870
H 0.2516 1.1819 -2.9070
H -1.7315 -0.1281 1.0483
C -2.1067 2.3793 0.1603
H 2.6400 0.4703 -2.0143
H 1.2402 1.9474 -0.8005
C 0.1256 -1.8722 2.0118
H -1.3651 1.6554 3.6926
H -0.5876 2.7996 -1.3056
H 1.7130 1.1509 0.6907
H 1.0433 -1.0177 -2.3349
H -2.1448 2.3821 -1.9891
H 1.5549 -3.3641 -0.5463
C 2.2566 0.0198 -1.0995
S 0.0876 -0.1578 2.5468
H -3.0452 1.8203 0.2165
H 3.1180 -0.2518 -0.4904
H 1.4439 -4.8050 1.5222
C -0.8071 0.4604 1.0990
N -0.4374 0.4644 -2.7042
N 1.4835 -1.1865 -1.4403
N 1.0422 -3.3835 0.3321
C 0.3966 -1.2334 -0.4579
C -0.9934 0.6894 -1.3631
H -0.3179 2.5443 1.3551
H -2.3547 3.4340 0.2843
H -1.1730 0.5915 -3.3882
H -0.4384 -1.8132 -0.8627
C 1.3246 0.9769 -0.3123
C -1.4482 2.1359 -1.1849
S -2.2005 2.2147 2.8113
C -1.2134 1.9212 1.3087
H 0.5826 -2.4507 2.8122